Geometry of C[C@]12CCCCC[C@H]1[C@H](/N=C\[C@H]1CC[C@@H](S(C)(=O)=O)C1)C2, C17H29NO2S, computed (gas phase, Å, at the energy minimum)

50
C[C@]12CCCCC[C@H]1[C@H](/N=C\[C@H]1CC[C@@H](S(C)(=O)=O)C1)C2
C -2.8720 2.3901 0.9405
C -2.1858 2.2531 -0.4109
C -3.1897 2.2901 -1.5551
C -4.0767 1.0499 -1.6891
C -3.4371 -0.0840 -2.4852
C -2.2078 -0.7272 -1.8513
C -1.0276 0.2213 -1.6368
C -1.1527 1.0805 -0.3919
C -0.0074 2.1205 -0.2195
N 0.5167 2.1953 1.1352
C 1.3788 1.3362 1.5059
C 1.9632 0.1899 0.7325
C 3.4594 -0.0120 0.9702
C 3.7138 -1.4188 0.4317
C 2.4346 -2.2059 0.7849
S 2.6727 -3.3132 2.1597
C 3.7211 -4.5830 1.5162
O 3.3976 -2.6106 3.1819
O 1.4059 -3.9112 2.4704
C 1.3719 -1.1566 1.1841
C -1.0045 3.2509 -0.5376
H -2.1326 2.4077 1.7412
H -3.5551 1.5604 1.1287
H -3.4423 3.3200 0.9845
H -2.6624 2.4450 -2.5013
H -3.8148 3.1760 -1.4109
H -4.3670 0.6855 -0.7001
H -5.0040 1.3325 -2.1910
H -3.1618 0.2975 -3.4736
H -4.1857 -0.8615 -2.6532
H -1.8880 -1.5517 -2.4923
H -2.4828 -1.1730 -0.8899
H -0.1094 -0.3679 -1.5451
H -0.8941 0.8522 -2.5215
H -1.2668 0.4321 0.4812
H 0.7976 2.0115 -0.9515
H 1.7279 1.4138 2.5372
H 1.7829 0.3176 -0.3362
H 4.0748 0.7441 0.4859
H 3.6614 0.0125 2.0432
H 4.6145 -1.8654 0.8491
H 3.8249 -1.3932 -0.6527
H 2.0896 -2.8345 -0.0358
H 3.8879 -5.2696 2.3429
H 3.2062 -5.0892 0.7044
H 4.6636 -4.1552 1.1876
H 1.2414 -1.1465 2.2685
H 0.4021 -1.3695 0.7416
H -0.8878 3.6380 -1.5498
H -0.9949 4.0754 0.1732

Rotational constants (GHz): 0.543, 0.133, 0.120